Bond dissociation enthalpy by substituent (calculated, gas phase, 298.15 K, ±0.5 kcal/mol)

{"substituent": "ethynyl", "molecule": "C#CN1CC(C)CC1=O", "product": "C#CN1C[C](C)CC1=O + [H]", "bond_dissociation_enthalpy_kcal_per_mol": 96.3}
{"substituent": "mercapto", "molecule": "CC1CC(=O)N(S)C1", "product": "C[C]1CC(=O)N(S)C1 + [H]", "bond_dissociation_enthalpy_kcal_per_mol": 96.5}
{"substituent": "nitro", "molecule": "CC1CC(=O)N([N+](=O)[O-])C1", "product": "C[C]1CC(=O)N([N+](=O)[O-])C1 + [H]", "bond_dissociation_enthalpy_kcal_per_mol": 97.0}
{"substituent": "acetoxy", "molecule": "CC(=O)ON1CC(C)CC1=O", "product": "C[C]1CC(=O)N(OC(C)=O)C1 + [H]", "bond_dissociation_enthalpy_kcal_per_mol": 97.0}
{"substituent": "isopropyl", "molecule": "CC1CC(=O)N(C(C)C)C1", "product": "C[C]1CC(=O)N(C(C)C)C1 + [H]", "bond_dissociation_enthalpy_kcal_per_mol": 96.2}
{"substituent": "hydroxymethyl", "molecule": "CC1CC(=O)N(CO)C1", "product": "C[C]1CC(=O)N(CO)C1 + [H]", "bond_dissociation_enthalpy_kcal_per_mol": 96.4}
{"substituent": "vinyl", "molecule": "C=CN1CC(C)CC1=O", "product": "C=CN1C[C](C)CC1=O + [H]", "bond_dissociation_enthalpy_kcal_per_mol": 96.0}
{"substituent": "tert-butyl", "molecule": "CC1CC(=O)N(C(C)(C)C)C1", "product": "C[C]1CC(=O)N(C(C)(C)C)C1 + [H]", "bond_dissociation_enthalpy_kcal_per_mol": 96.4}
{"substituent": "acetyl", "molecule": "CC(=O)N1CC(C)CC1=O", "product": "C[C]1CC(=O)N(C(C)=O)C1 + [H]", "bond_dissociation_enthalpy_kcal_per_mol": 96.3}
{"substituent": "methyl", "molecule": "CC1CC(=O)N(C)C1", "product": "C[C]1CC(=O)N(C)C1 + [H]", "bond_dissociation_enthalpy_kcal_per_mol": 96.1}
{"substituent": "hydroxy", "molecule": "CC1CC(=O)N(O)C1", "product": "C[C]1CC(=O)N(O)C1 + [H]", "bond_dissociation_enthalpy_kcal_per_mol": 97.0}
{"substituent": "methylthio", "molecule": "CSN1CC(C)CC1=O", "product": "CSN1C[C](C)CC1=O + [H]", "bond_dissociation_enthalpy_kcal_per_mol": 96.5}

{"substituent": "methoxycarbonyl", "molecule": "COC(=O)N1CCC(Cc2ccccc2)CC1=O", "product": "COC(=O)N1CCC(Cc2ccccc2)[CH]C1=O + [H]", "bond_dissociation_enthalpy_kcal_per_mol": 92.9}
{"substituent": "ethynyl", "molecule": "C#CN1CCC(Cc2ccccc2)CC1=O", "product": "C#CN1CCC(Cc2ccccc2)[CH]C1=O + [H]", "bond_dissociation_enthalpy_kcal_per_mol": 93.4}
{"substituent": "aminomethyl", "molecule": "NCN1CCC(Cc2ccccc2)CC1=O", "product": "NCN1CCC(Cc2ccccc2)[CH]C1=O + [H]", "bond_dissociation_enthalpy_kcal_per_mol": 94.0}
{"substituent": "formyl", "molecule": "O=CN1CCC(Cc2ccccc2)CC1=O", "product": "O=CN1CCC(Cc2ccccc2)[CH]C1=O + [H]", "bond_dissociation_enthalpy_kcal_per_mol": 92.8}
{"substituent": "cyclopropyl", "molecule": "O=C1CC(Cc2ccccc2)CCN1C1CC1", "product": "O=C1[CH]C(Cc2ccccc2)CCN1C1CC1 + [H]", "bond_dissociation_enthalpy_kcal_per_mol": 94.0}
{"substituent": "methylthio", "molecule": "CSN1CCC(Cc2ccccc2)CC1=O", "product": "CSN1CCC(Cc2ccccc2)[CH]C1=O + [H]", "bond_dissociation_enthalpy_kcal_per_mol": 93.9}
{"substituent": "ethyl", "molecule": "CCN1CCC(Cc2ccccc2)CC1=O", "product": "CCN1CCC(Cc2ccccc2)[CH]C1=O + [H]", "bond_dissociation_enthalpy_kcal_per_mol": 94.3}
{"substituent": "acetoxy", "molecule": "CC(=O)ON1CCC(Cc2ccccc2)CC1=O", "product": "CC(=O)ON1CCC(Cc2ccccc2)[CH]C1=O + [H]", "bond_dissociation_enthalpy_kcal_per_mol": 95.3}
{"substituent": "cyano", "molecule": "N#CN1CCC(Cc2ccccc2)CC1=O", "product": "N#CN1CCC(Cc2ccccc2)[CH]C1=O + [H]", "bond_dissociation_enthalpy_kcal_per_mol": 94.1}
{"substituent": "mercapto", "molecule": "O=C1CC(Cc2ccccc2)CCN1S", "product": "O=C1[CH]C(Cc2ccccc2)CCN1S + [H]", "bond_dissociation_enthalpy_kcal_per_mol": 93.7}
{"substituent": "carbamoyl", "molecule": "NC(=O)N1CCC(Cc2ccccc2)CC1=O", "product": "NC(=O)N1CCC(Cc2ccccc2)[CH]C1=O + [H]", "bond_dissociation_enthalpy_kcal_per_mol": 92.7}
{"substituent": "methoxy", "molecule": "CON1CCC(Cc2ccccc2)CC1=O", "product": "CON1CCC(Cc2ccccc2)[CH]C1=O + [H]", "bond_dissociation_enthalpy_kcal_per_mol": 94.5}

{"substituent": "fluoromethyl", "molecule": "O=C(F)CCF", "product": "O=C(F)[CH]CF + [H]", "bond_dissociation_enthalpy_kcal_per_mol": 95.7}
{"substituent": "2-hydroxyethyl", "molecule": "O=C(F)CCCO", "product": "O=C(F)[CH]CCO + [H]", "bond_dissociation_enthalpy_kcal_per_mol": 94.4}
{"substituent": "vinyl", "molecule": "C=CCC(=O)F", "product": "C=C[CH]C(=O)F + [H]", "bond_dissociation_enthalpy_kcal_per_mol": 81.5}
{"substituent": "hydroxy", "molecule": "O=C(F)CO", "product": "O=C(F)[CH]O + [H]", "bond_dissociation_enthalpy_kcal_per_mol": 83.7}
{"substituent": "dimethylamino", "molecule": "CN(C)CC(=O)F", "product": "CN(C)[CH]C(=O)F + [H]", "bond_dissociation_enthalpy_kcal_per_mol": 79.1}
{"substituent": "trifluoromethoxy", "molecule": "O=C(F)COC(F)(F)F", "product": "O=C(F)[CH]OC(F)(F)F + [H]", "bond_dissociation_enthalpy_kcal_per_mol": 92.0}
{"substituent": "oxiranyl", "molecule": "O=C(F)CC1CO1", "product": "O=C(F)[CH]C1CO1 + [H]", "bond_dissociation_enthalpy_kcal_per_mol": 92.5}
{"substituent": "propargyl", "molecule": "C#CCCC(=O)F", "product": "C#CC[CH]C(=O)F + [H]", "bond_dissociation_enthalpy_kcal_per_mol": 95.3}
{"substituent": "difluoromethyl", "molecule": "O=C(F)CC(F)F", "product": "O=C(F)[CH]C(F)F + [H]", "bond_dissociation_enthalpy_kcal_per_mol": 98.4}
{"substituent": "nitro", "molecule": "O=C(F)C[N+](=O)[O-]", "product": "O=C(F)[CH][N+](=O)[O-] + [H]", "bond_dissociation_enthalpy_kcal_per_mol": 98.2}
{"substituent": "carboxy", "molecule": "O=C(O)CC(=O)F", "product": "O=C(O)[CH]C(=O)F + [H]", "bond_dissociation_enthalpy_kcal_per_mol": 94.4}
{"substituent": "4-methylphenyl", "molecule": "Cc1ccc(CC(=O)F)cc1", "product": "Cc1ccc([CH]C(=O)F)cc1 + [H]", "bond_dissociation_enthalpy_kcal_per_mol": 82.6}